# Calculated acidities (isolated molecules, 298.15 K, machine-learned potential, ±0.5 kcal/mol)

## CC(CCl)CC#N

{"ion_formed": "CC([CH-]C#N)CCl", "atom": "C", "deprotonation_enthalpy_kcal_per_mol": 364.6}

## CC(CCl)CC(N)=O

{"ion_formed": "CC(CCl)CC([NH-])=O", "atom": "N", "deprotonation_enthalpy_kcal_per_mol": 355.1}
{"ion_formed": "CC([CH-]C(N)=O)CCl", "atom": "C", "deprotonation_enthalpy_kcal_per_mol": 365.3}

## CC(CCl)CCO

{"ion_formed": "CC(CCl)CC[O-]", "atom": "O", "deprotonation_enthalpy_kcal_per_mol": 368.2}

## CC(CCl)C[N+](=O)[O-]

{"ion_formed": "CC([CH-][N+](=O)[O-])CCl", "atom": "C", "deprotonation_enthalpy_kcal_per_mol": 347.4}

## CC(CF)CC(=O)O

{"ion_formed": "CC(CF)CC(=O)[O-]", "atom": "O", "deprotonation_enthalpy_kcal_per_mol": 340.9}
{"ion_formed": "CC([CH-]C(=O)O)CF", "atom": "C", "deprotonation_enthalpy_kcal_per_mol": 361.6}

## CC(CF)CC(N)=O

{"ion_formed": "CC(CF)CC([NH-])=O", "atom": "N", "deprotonation_enthalpy_kcal_per_mol": 355.9}
{"ion_formed": "CC([CH-]C(N)=O)CF", "atom": "C", "deprotonation_enthalpy_kcal_per_mol": 368.5}